Computed geometry (isolated molecules, Å, at the energy minimum)

COc1ccccc1S(=O)(=O)Nc1ncncn1, C10H10N4O3S:

Rotational constants (GHz): 0.531, 0.329, 0.314

28
COc1ccccc1S(=O)(=O)Nc1ncncn1
C 0.556 2.209 2.439
N -1.742 2.396 1.118
C 2.253 -0.507 -0.650
H -2.551 2.854 2.949
C 1.644 -2.700 0.096
H -0.417 -3.247 -0.098
N -0.522 2.531 3.151
C -1.638 2.604 2.424
C -0.050 -1.256 -0.827
C 0.318 -2.475 -0.262
H -3.228 -1.488 -1.395
H 1.912 -3.652 0.532
H -1.576 1.782 -1.210
H 3.638 -1.907 0.199
C 2.614 -1.726 -0.090
N -0.649 1.896 -0.830
N 0.600 1.979 1.131
S 0.548 1.257 -1.788
O 1.697 2.085 -1.709
H -2.067 -2.812 -1.629
O -1.313 -0.933 -1.179
C 0.937 -0.278 -1.028
O -0.117 1.036 -3.026
H -2.426 -2.217 0.014
H 1.492 2.123 2.975
C -2.308 -1.933 -1.032
C -0.580 2.098 0.525
H 2.974 0.283 -0.800

CO[C@@]1(CO)CC[C@@H](F)[C@@]1(C)F, C8H14F2O2:

Rotational constants (GHz): 1.233, 0.817, 0.762

26
CO[C@@]1(CO)CC[C@@H](F)[C@@]1(C)F
H -1.333 2.060 0.852
H 1.517 1.698 0.385
C -0.579 -2.277 1.172
H -0.376 -2.933 2.014
C -1.800 1.166 0.449
H 1.740 0.655 -2.455
H 0.347 0.672 2.706
C 0.441 -0.200 0.350
C -0.810 0.368 -0.351
H -2.175 0.573 1.280
O 0.647 1.423 2.185
F -1.496 -0.736 -0.889
H 0.457 -0.483 -2.846
H -2.631 1.441 -0.197
C 1.280 0.873 1.054
H 2.319 -0.742 -0.601
H -1.644 -2.056 1.127
C -0.198 1.073 -1.554
H 0.199 2.042 -1.253
C 1.256 -0.761 -0.831
H -0.289 -2.779 0.251
C 0.887 0.117 -2.049
H 2.219 0.387 1.335
O 0.189 -1.106 1.407
F -1.149 1.321 -2.523
H 0.980 -1.796 -1.016

CO[C@@]1(CO)CC[C@H](F)[C@]1(C)F, C8H14F2O2:

Rotational constants (GHz): 1.212, 0.890, 0.759

26
CO[C@@]1(CO)CC[C@H](F)[C@]1(C)F
H 1.352 1.973 0.425
H -0.657 -2.260 0.284
H -1.025 1.928 -0.211
H 1.581 0.844 1.754
C 1.059 -0.095 -0.112
H 2.226 0.537 -1.845
O -0.864 0.224 1.427
H -0.710 -0.241 3.380
C 0.113 1.178 -1.924
C -1.105 -1.448 -0.291
H -1.176 -1.617 2.365
C 1.224 0.186 -1.604
F 1.650 -1.309 0.217
H 2.811 0.969 0.483
O -2.507 -1.397 -0.095
H -0.277 0.955 -2.914
C 1.743 0.992 0.690
C -0.470 -0.113 0.100
H 0.509 2.191 -1.950
C -0.948 1.024 -0.812
H -2.658 -0.898 0.713
C -0.538 -0.733 2.427
H -1.938 0.801 -1.201
H -0.931 -1.654 -1.343
H 0.502 -1.052 2.365
F 1.034 -0.985 -2.327

CC(=O)N[C@@H]1N[C@H](C(C)C)[C@@H](S(N)(=O)=O)C[C@@H]1Br, C10H20BrN3O3S:

Rotational constants (GHz): 0.400, 0.221, 0.172

38
CC(=O)N[C@@H]1N[C@H](C(C)C)[C@@H](S(N)(=O)=O)C[C@@H]1Br
H -1.273 0.854 -0.090
H 2.445 -1.981 -1.121
H 0.696 0.413 2.831
H -2.688 1.669 -4.058
O -3.299 0.077 -1.272
C 1.110 2.138 1.650
C 0.670 -1.067 -1.926
H 0.927 -2.513 -0.399
H 0.784 2.602 0.720
S 2.617 -1.384 1.651
N -1.391 0.122 -2.481
N 1.577 -2.457 2.351
H -1.228 -1.329 -1.049
C -3.390 1.140 -3.416
C 1.631 -0.633 0.364
C 0.265 0.908 1.960
H -1.813 0.441 2.437
Br 1.728 0.283 -2.874
O 3.637 -2.159 1.016
H 1.336 -2.175 3.291
C 1.473 -1.641 -0.775
H -1.167 1.860 3.263
O 2.953 -0.384 2.614
C -0.633 -0.481 -1.420
H -3.928 0.410 -4.018
H 2.247 0.207 0.035
H 1.965 -3.389 2.320
H -1.605 1.967 1.572
H 0.471 -1.826 -2.678
C -1.164 1.311 2.323
C 0.256 -0.118 0.819
H 2.166 1.889 1.569
C -2.709 0.417 -2.284
N -0.371 0.480 -0.364
H -4.112 1.837 -3.001
H 1.009 2.870 2.452
H -0.317 -0.995 1.161
H -0.875 0.638 -3.175

C[C@@]12CCO[C@@H]1[C@@H](Cl)[C@@H](C(=O)O)C[C@](C)([N+](=O)[O-])CC2, C13H20ClNO5:

Rotational constants (GHz): 0.382, 0.306, 0.233

40
C[C@@]12CCO[C@@H]1[C@@H](Cl)[C@@H](C(=O)O)C[C@](C)([N+](=O)[O-])CC2
O 2.797 -2.126 0.799
H -1.731 -1.972 -2.724
C 0.824 -0.615 3.094
H 1.168 1.598 -2.201
O -0.490 -0.424 -2.257
C -1.807 -0.918 -2.468
H -2.169 2.636 -0.021
H -3.595 -0.403 -1.332
O 1.236 -3.133 1.887
H 0.205 0.262 3.277
H 1.800 -0.446 3.547
H -1.094 1.537 -2.281
O 3.386 1.667 -1.799
H 1.523 -0.603 -0.991
H 0.358 -1.480 3.560
C -1.283 0.186 0.879
H -2.156 0.037 1.517
H 3.718 -0.824 -0.163
C 1.732 0.388 -0.578
C -1.792 0.553 -0.517
C 3.137 0.736 -1.086
C 1.728 0.325 0.961
H 2.746 0.295 1.344
H 1.305 1.252 1.345
Cl 0.588 2.905 -0.398
C -0.400 -1.071 0.924
C 0.951 -0.820 1.591
C -2.707 1.770 -0.401
C -0.676 0.807 -1.573
C 0.724 1.332 -1.246
H -0.894 -1.879 1.461
H -3.534 1.554 0.276
H -3.128 2.031 -1.373
H -2.510 -1.517 -0.511
C -2.547 -0.643 -1.160
O 4.101 -0.105 -0.689
H -0.760 1.051 1.289
N 1.731 -2.131 1.411
H -2.266 -0.380 -3.303
H -0.219 -1.433 -0.089

C[C@@]12CCO[C@@H]1[C@H](Cl)[C@@H](C(=O)O)C[C@](C)([N+](=O)[O-])CC2, C13H20ClNO5:

Rotational constants (GHz): 0.364, 0.329, 0.217

40
C[C@@]12CCO[C@@H]1[C@H](Cl)[C@@H](C(=O)O)C[C@](C)([N+](=O)[O-])CC2
H -0.596 -0.791 -4.737
H 1.531 0.717 -1.183
C -0.119 -2.819 -1.427
N -1.571 -2.536 0.477
H 0.698 -2.430 -2.029
C 0.364 1.826 0.245
C -0.008 -0.155 -3.085
C 0.105 1.908 2.537
C 0.618 -1.389 0.504
H 0.724 2.780 2.753
C 0.238 -0.394 1.609
H 0.583 -0.783 2.569
H 2.594 0.610 2.613
H 2.802 0.421 0.876
O -1.176 -3.067 1.503
O -1.001 -0.378 -3.964
H 1.393 -0.987 -0.148
H 0.230 -3.720 -0.923
Cl 0.895 2.660 -2.267
C -0.544 -1.783 -0.392
H -2.051 1.728 2.159
C -1.303 -0.588 -0.973
C 0.594 1.265 -1.153
H -0.849 -0.339 1.700
H -1.300 1.177 -2.091
C 2.314 1.023 1.643
C 0.801 1.026 1.486
H 0.948 2.754 0.287
H -2.099 -0.967 -1.609
H -1.435 3.382 2.030
O 1.137 -0.455 -3.305
H 2.715 2.035 1.577
H -0.071 1.376 3.471
O -2.716 -2.604 0.060
H -0.953 -3.078 -2.077
O -1.006 2.124 0.444
C -1.199 2.333 1.850
C -0.532 0.459 -1.803
H 1.032 -2.296 0.939
H -1.784 -0.043 -0.164